Calculated heats of reaction (isolated molecules, 298.15 K, ±0.8 kcal/mol):

| reaction | heat of reaction (kcal/mol) | ΔG (kcal/mol) | log10 K |
| --- | --- | --- | --- |
| CC(C)(C)c1cnc(O)nc1 + ClCl (chlorine) ⇌ CC(C)(C)c1cnc(O)nc1Cl + Cl (hydrogen chloride) | -28.1 | -27.2 | 19.9 |
| CC(C)(C)c1cnc(S(C)(=O)=O)nc1 + ClCl (chlorine) ⇌ CC(C)(C)c1cnc(S(=O)(=O)CCl)nc1 + Cl (hydrogen chloride) | -22.9 | -22.0 | 16.2 |
| CC(C)(C)c1cnc(S)nc1 + C (methane) ⇌ CC (ethane) + CC(C)c1cnc(S)nc1 | 4.0 | 2.4 | -1.8 |
| CC(C)(C)c1cnc([N+](=O)[O-])nc1 + ClCl (chlorine) ⇌ CC(C)(C)c1cnc([N+](=O)[O-])nc1Cl + Cl (hydrogen chloride) | -26.7 | -25.7 | 18.9 |
| CC(C)(C)c1ncc(-c2ccccc2)cn1 + ClCl (chlorine) ⇌ CC(C)(CCl)c1ncc(-c2ccccc2)cn1 + Cl (hydrogen chloride) | -29.4 | -28.5 | 20.9 |
| CC(C)(C)c1ncc(Br)cn1 + Cl (hydrogen chloride) ⇌ CC(C)(C)c1ncc(Cl)cn1 + Br (hydrogen bromide) | 1.3 | 1.3 | -1.0 |